# Reaction energies (calculated, gas phase, 298.15 K, from a machine-learned potential, ±0.03 eV)

reaction	ΔH (eV)
CC#CC(=O)C=CC(O)CF + methylamine (CN) → CC#CC(C=CC(O)CF)=NC + water (O)	-0.240
CSCOC(=O)C(N)NC(C)=O + hydrogen peroxide (OO) → CC(=O)NC(N)C(=O)OCS(C)=O + water (O)	-2.137
NC1CNCCO1 + chlorine (ClCl) → NC1(Cl)CNCCO1 + hydrogen chloride (Cl)	-1.555
CN(C)C(c1ccccc1)c1ccc(N)cc1 + chlorine (ClCl) → CN(C)C(c1ccc(N)cc1)c1cccc(Cl)c1 + hydrogen chloride (Cl)	-1.299
CN=C(CCCl)S(C)=O → C=CC(=NC)S(C)=O + hydrogen chloride (Cl)	0.704
O=COC[SiH3] + chlorine (ClCl) → O=COC([SiH3])Cl + hydrogen chloride (Cl)	-1.209